Calculated bond strengths (isolated molecules, 298.15 K, ±2 kJ/mol)

COCNS(=O)(=O)CN:

{"bond": "N-H", "radicals_formed": "COCNS(=O)(=O)C[NH] + [H] (hydrogen atom)", "bond_dissociation_enthalpy_kj_per_mol": 435.2}
{"bond": "N-H", "radicals_formed": "COC[N]S(=O)(=O)CN + [H] (hydrogen atom)", "bond_dissociation_enthalpy_kj_per_mol": 432.4}
{"bond": "C-H", "radicals_formed": "[CH2]OCNS(=O)(=O)CN + [H] (hydrogen atom)", "bond_dissociation_enthalpy_kj_per_mol": 406.6}
{"bond": "C-H", "radicals_formed": "CO[CH]NS(=O)(=O)CN + [H] (hydrogen atom)", "bond_dissociation_enthalpy_kj_per_mol": 400.8}
{"bond": "C-H", "radicals_formed": "COCNS(=O)(=O)[CH]N + [H] (hydrogen atom)", "bond_dissociation_enthalpy_kj_per_mol": 385.8}
{"bond": "C-N", "radicals_formed": "[CH2]S(=O)(=O)NCOC + [NH2] (amino radical)", "bond_dissociation_enthalpy_kj_per_mol": 379.4}
{"bond": "C-N", "radicals_formed": "[CH2]OC + [NH]S(=O)(=O)CN", "bond_dissociation_enthalpy_kj_per_mol": 376.6}
{"bond": "C-O", "radicals_formed": "C[O] (methoxy radical) + [CH2]NS(=O)(=O)CN", "bond_dissociation_enthalpy_kj_per_mol": 359.5}
{"bond": "C-O", "radicals_formed": "[CH3] (methyl radical) + NCS(=O)(=O)NC[O]", "bond_dissociation_enthalpy_kj_per_mol": 354.8}
{"bond": "N-S", "radicals_formed": "COC[NH] + NC[S](=O)=O", "bond_dissociation_enthalpy_kj_per_mol": 311.0}
{"bond": "C-S", "radicals_formed": "COCN[S](=O)=O + [CH2]N", "bond_dissociation_enthalpy_kj_per_mol": 294.6}

COCNS(=O)(=O)CN(C)C:

{"bond": "N-H", "radicals_formed": "COC[N]S(=O)(=O)CN(C)C + [H] (hydrogen atom)", "bond_dissociation_enthalpy_kj_per_mol": 435.9}
{"bond": "C-H", "radicals_formed": "[CH2]OCNS(=O)(=O)CN(C)C + [H] (hydrogen atom)", "bond_dissociation_enthalpy_kj_per_mol": 405.8}
{"bond": "C-H", "radicals_formed": "CO[CH]NS(=O)(=O)CN(C)C + [H] (hydrogen atom)", "bond_dissociation_enthalpy_kj_per_mol": 405.4}
{"bond": "C-H", "radicals_formed": "[CH2]N(C)CS(=O)(=O)NCOC + [H] (hydrogen atom)", "bond_dissociation_enthalpy_kj_per_mol": 388.8}
{"bond": "C-H", "radicals_formed": "COCNS(=O)(=O)[CH]N(C)C + [H] (hydrogen atom)", "bond_dissociation_enthalpy_kj_per_mol": 384.9}
{"bond": "C-N", "radicals_formed": "[CH2]OC + CN(C)CS([NH])(=O)=O", "bond_dissociation_enthalpy_kj_per_mol": 381.9}
{"bond": "C-O", "radicals_formed": "C[O] (methoxy radical) + [CH2]NS(=O)(=O)CN(C)C", "bond_dissociation_enthalpy_kj_per_mol": 357.9}
{"bond": "C-O", "radicals_formed": "[CH3] (methyl radical) + CN(C)CS(=O)(=O)NC[O]", "bond_dissociation_enthalpy_kj_per_mol": 351.7}
{"bond": "C-N", "radicals_formed": "[CH2]S(=O)(=O)NCOC + C[N]C", "bond_dissociation_enthalpy_kj_per_mol": 345.1}
{"bond": "C-N", "radicals_formed": "C[N]CS(=O)(=O)NCOC + [CH3] (methyl radical)", "bond_dissociation_enthalpy_kj_per_mol": 335.3}
{"bond": "N-S", "radicals_formed": "COC[NH] + CN(C)C[S](=O)=O", "bond_dissociation_enthalpy_kj_per_mol": 284.5}
{"bond": "C-S", "radicals_formed": "COCN[S](=O)=O + [CH2]N(C)C", "bond_dissociation_enthalpy_kj_per_mol": 281.9}

COCNS(=O)(=O)COC:

{"bond": "N-H", "radicals_formed": "COC[N]S(=O)(=O)COC + [H] (hydrogen atom)", "bond_dissociation_enthalpy_kj_per_mol": 439.9}
{"bond": "C-H", "radicals_formed": "[CH2]OCS(=O)(=O)NCOC + [H] (hydrogen atom)", "bond_dissociation_enthalpy_kj_per_mol": 411.0}
{"bond": "C-H", "radicals_formed": "CO[CH]S(=O)(=O)NCOC + [H] (hydrogen atom)", "bond_dissociation_enthalpy_kj_per_mol": 410.4}
{"bond": "C-H", "radicals_formed": "[CH2]OCNS(=O)(=O)COC + [H] (hydrogen atom)", "bond_dissociation_enthalpy_kj_per_mol": 409.4}
{"bond": "C-H", "radicals_formed": "CO[CH]NS(=O)(=O)COC + [H] (hydrogen atom)", "bond_dissociation_enthalpy_kj_per_mol": 406.8}
{"bond": "C-N", "radicals_formed": "[CH2]OC + COCS([NH])(=O)=O", "bond_dissociation_enthalpy_kj_per_mol": 384.4}
{"bond": "C-O", "radicals_formed": "[CH2]S(=O)(=O)NCOC + C[O] (methoxy radical)", "bond_dissociation_enthalpy_kj_per_mol": 363.8}
{"bond": "C-O", "radicals_formed": "C[O] (methoxy radical) + [CH2]NS(=O)(=O)COC", "bond_dissociation_enthalpy_kj_per_mol": 358.3}
{"bond": "C-O", "radicals_formed": "COCNS(=O)(=O)C[O] + [CH3] (methyl radical)", "bond_dissociation_enthalpy_kj_per_mol": 357.4}
{"bond": "C-O", "radicals_formed": "[CH3] (methyl radical) + COCS(=O)(=O)NC[O]", "bond_dissociation_enthalpy_kj_per_mol": 355.6}
{"bond": "N-S", "radicals_formed": "COC[NH] + COC[S](=O)=O", "bond_dissociation_enthalpy_kj_per_mol": 315.6}
{"bond": "C-S", "radicals_formed": "COCN[S](=O)=O + [CH2]OC", "bond_dissociation_enthalpy_kj_per_mol": 296.2}